Heats of reaction (computed, isolated molecules, 298.15 K, from a machine-learned potential, ±0.5 kcal/mol)

reaction: type; reaction enthalpy (kcal/mol); ΔG (kcal/mol)
C=CN1CCC(F)C1 + hydrogen, [H][H] → CCN1CCC(F)C1: hydrogenation of the C=C bond; -24.7; -16.0